Calculated tautomers (gas phase, 298.15 K, machine-learned potential, ±2 kJ/mol):

tautomer A,tautomer B,ΔH (A to B) (kJ/mol),ΔG (A to B) (kJ/mol),B at equilibrium (%)
CC(C)(C)C=C(O)CC=CC=O,CC(C)(C)CC(=O)C=CCC=O,-42.5,-47.8,>99
CC(C)(C)CC(O)=CC=CC=O,CC(C)(C)CC(=O)C=CCC=O,-9.0,-10.3,98
CC(C)(C)CC(=O)CC=CC=O,CC(C)(C)CC(=O)C=CCC=O,8.9,9.0,3
CC(C)(C)CC(=O)C=CC=CO,CC(C)(C)CC(=O)C=CCC=O,-7.9,-9.0,97